Effects of one substituent (calculated, gas phase, 298.15 K, from a machine-learned potential, ±2 kJ/mol):

**Bond dissociation enthalpy**

substituent: molecule | product | bond dissociation enthalpy (kJ/mol)
2-thienyl: COC(=O)CCc1cccs1 | COC(=O)C[CH]c1cccs1 + [H] | 357.1
vinyl: C=CCCC(=O)OC | C=C[CH]CC(=O)OC + [H] | 358.1
4-methylphenyl: COC(=O)CCc1ccc(C)cc1 | COC(=O)C[CH]c1ccc(C)cc1 + [H] | 369.5
nitroamino: COC(=O)CCN[N+](=O)[O-] | COC(=O)C[CH]N[N+](=O)[O-] + [H] | 396.9
peroxycarboxy: COC(=O)CCC(=O)OO | COC(=O)C[CH]C(=O)OO + [H] | 399.7
silyl: COC(=O)CC[SiH3] | COC(=O)C[CH][SiH3] + [H] | 405.7
nitrosooxy: COC(=O)CCON=O | COC(=O)C[CH]ON=O + [H] | 408.0
dimethylphosphoryl: COC(=O)CCP(C)(C)=O | COC(=O)C[CH]P(C)(C)=O + [H] | 414.9
hydroxymethyl: COC(=O)CCCO | COC(=O)C[CH]CO + [H] | 415.2
bromo: COC(=O)CCBr | COC(=O)C[CH]Br + [H] | 415.5
ethyl: CCCCC(=O)OC | CC[CH]CC(=O)OC + [H] | 415.8
allyl: C=CCCCC(=O)OC | C=CC[CH]CC(=O)OC + [H] | 417.8
fluoro: COC(=O)CCF | COC(=O)C[CH]F + [H] | 419.4
propargyl: C#CCCCC(=O)OC | C#CC[CH]CC(=O)OC + [H] | 422.1
fluoromethyl: COC(=O)CCCF | COC(=O)C[CH]CF + [H] | 422.3
cyanomethyl: COC(=O)CCCC#N | COC(=O)C[CH]CC#N + [H] | 423.0
H: CCC(=O)OC | [CH2]CC(=O)OC + [H] | 426.1

dimethylamino: CN(C)CC=C=CCCO | CN(C)[CH]C=C=CCCO + [H] | 348.6
methylthio: CSCC=C=CCCO | CS[CH]C=C=CCCO + [H] | 360.3
cyclobutyl: OCCC=C=CCC1CCC1 | OCCC=C=C[CH]C1CCC1 + [H] | 363.9
isopropyl: CC(C)CC=C=CCCO | CC(C)[CH]C=C=CCCO + [H] | 367.5
cyanomethyl: N#CCCC=C=CCCO | N#CC[CH]C=C=CCCO + [H] | 368.2
H: CC=C=CCCO | [CH2]C=C=CCCO + [H] | 371.2

**Proton affinity**

substituent: molecule | product | proton affinity (kJ/mol)
cyano: COC(=O)c1cccc(C(=O)CC#N)c1 | COC(=O)c1cccc(C(=[OH+])CC#N)c1 | 823.3
trifluoromethyl: COC(=O)c1cccc(C(=O)CC(F)(F)F)c1 | COC(=O)c1cccc(C(=[OH+])CC(F)(F)F)c1 | 829.8
nitro: COC(=O)c1cccc(C(=O)C[N+](=O)[O-])c1 | COC(=O)c1cccc(C(=[OH+])C[N+](=O)[O-])c1 | 836.2
methoxy: COCC(=O)c1cccc(C(=O)OC)c1 | COCC(=[OH+])c1cccc(C(=O)OC)c1 | 846.2
fluoro: COC(=O)c1cccc(C(=O)CF)c1 | COC(=O)c1cccc(C(=[OH+])CF)c1 | 850.9
bromo: COC(=O)c1cccc(C(=O)CBr)c1 | COC(=O)c1cccc(C(=[OH+])CBr)c1 | 851.1
chloro: COC(=O)c1cccc(C(=O)CCl)c1 | COC(=O)c1cccc(C(=[OH+])CCl)c1 | 852.1
H: COC(=O)c1cccc(C(C)=O)c1 | COC(=O)c1cccc(C(C)=[OH+])c1 | 853.0
methylsulfonyl: COC(=O)c1cccc(C(=O)CS(C)(=O)=O)c1 | COC(=O)c1cccc(C(=[OH+])CS(C)(=O)=O)c1 | 859.9
methyl: CCC(=O)c1cccc(C(=O)OC)c1 | CCC(=[OH+])c1cccc(C(=O)OC)c1 | 862.8
ethyl: CCCC(=O)c1cccc(C(=O)OC)c1 | CCCC(=[OH+])c1cccc(C(=O)OC)c1 | 864.7
tert-butyl: COC(=O)c1cccc(C(=O)CC(C)(C)C)c1 | COC(=O)c1cccc(C(=[OH+])CC(C)(C)C)c1 | 867.0
isopropyl: COC(=O)c1cccc(C(=O)CC(C)C)c1 | COC(=O)c1cccc(C(=[OH+])CC(C)C)c1 | 868.7
ethynyl: C#CCC(=O)c1cccc(C(=O)OC)c1 | C#CCC(=[OH+])c1cccc(C(=O)OC)c1 | 869.0
mercapto: COC(=O)c1cccc(C(=O)CS)c1 | COC(=O)c1cccc(C(=[OH+])CS)c1 | 870.3
acetoxy: COC(=O)c1cccc(C(=O)COC(C)=O)c1 | COC(=O)c1cccc(C(=[OH+])COC(C)=O)c1 | 875.8
vinyl: C=CCC(=O)c1cccc(C(=O)OC)c1 | C=CCC(=[OH+])c1cccc(C(=O)OC)c1 | 877.0
formyl: COC(=O)c1cccc(C(=O)CC=O)c1 | COC(=O)c1cccc(C(=[OH+])CC=O)c1 | 878.8
methylthio: COC(=O)c1cccc(C(=O)CSC)c1 | COC(=O)c1cccc(C(=[OH+])CSC)c1 | 881.5
cyclopropyl: COC(=O)c1cccc(C(=O)CC2CC2)c1 | COC(=O)c1cccc(C(=[OH+])CC2CC2)c1 | 885.5
carboxy: COC(=O)c1cccc(C(=O)CC(=O)O)c1 | COC(=O)c1cccc(C(=[OH+])CC(=O)O)c1 | 887.5
hydroxymethyl: COC(=O)c1cccc(C(=O)CCO)c1 | COC(=O)c1cccc(C(=[OH+])CCO)c1 | 891.1
acetyl: COC(=O)c1cccc(C(=O)CC(C)=O)c1 | COC(=O)c1cccc(C(=[OH+])CC(C)=O)c1 | 892.2
methoxycarbonyl: COC(=O)CC(=O)c1cccc(C(=O)OC)c1 | COC(=O)CC(=[OH+])c1cccc(C(=O)OC)c1 | 898.0
amino: COC(=O)c1cccc(C(=O)CN)c1 | COC(=O)c1cccc(C(=[OH+])CN)c1 | 908.6